Relaxed molecules, calculated positions (Å). Atoms in no particular order

| atom | x (Å) | y (Å) | z (Å) |
| --- | --- | --- | --- |
| H1 | 2.397 | -0.381 | -1.181 |
| C2 | 1.174 | -1.313 | 2.282 |
| Cl3 | -1.639 | 3.201 | -0.934 |
| C4 | 0.272 | -0.713 | 1.414 |
| C5 | -1.798 | 0.503 | -0.707 |
| C6 | 0.681 | -0.355 | 0.124 |
| H7 | 0.216 | 0.627 | -1.969 |
| C8 | -2.382 | 1.664 | -1.485 |
| C9 | 2.842 | -1.247 | 0.730 |
| B10 | -0.258 | 0.311 | -0.919 |
| H11 | -3.452 | 1.777 | -1.341 |
| H12 | -2.165 | 1.586 | -2.547 |
| H13 | -2.257 | -0.423 | -1.086 |
| H14 | 0.873 | -1.591 | 3.284 |
| H15 | -0.738 | -0.523 | 1.749 |
| C16 | 2.012 | -0.637 | -0.204 |
| N17 | 2.442 | -1.585 | 1.958 |
| H18 | 3.872 | -1.473 | 0.488 |
| H19 | -2.090 | 0.574 | 0.341 |

Bonds of each atom but hydrogen, with their lengths:
C2: C4 1.388, H14 1.083, N17 1.337
Cl3: C8 1.794
C4: C2 1.388, C6 1.400, H15 1.081
C5: C8 1.515, B10 1.566, H13 1.101, H19 1.090
C6: C4 1.400, B10 1.553, C16 1.400
C8: Cl3 1.794, C5 1.515, H11 1.086, H12 1.087
C9: C16 1.390, N17 1.335, H18 1.082
B10: C5 1.566, C6 1.553, H7 1.195
C16: H1 1.081, C6 1.400, C9 1.390
N17: C2 1.337, C9 1.335

Aromatic bonds: C2:C4, C2:N17, C4:C6, C6:C16, C9:C16, C9:N17

SMILES: ClCCBc1ccncc1

Atoms in the order of the SMILES: Cl3, C8, C5, B10, C6, C4, C2, N17, C9, C16

---

| atom | x (Å) | y (Å) | z (Å) |
| --- | --- | --- | --- |
| H1 | 0.085 | 0.803 | 1.429 |
| H2 | 1.701 | 1.408 | -1.456 |
| C3 | -0.052 | 0.093 | 0.613 |
| H4 | -1.228 | -3.365 | -0.063 |
| O5 | 0.269 | -2.070 | 1.990 |
| H6 | 0.204 | -2.550 | -0.766 |
| C7 | -0.796 | -2.414 | -0.365 |
| H8 | -1.437 | -1.901 | -1.074 |
| H9 | 0.073 | 1.980 | -1.759 |
| H10 | 1.830 | 2.932 | 0.160 |
| C11 | 0.744 | 1.614 | -0.980 |
| S12 | -0.704 | -1.474 | 1.120 |
| N13 | 0.898 | 2.558 | 0.099 |
| N14 | 0.209 | 0.301 | -0.601 |
| O15 | -2.035 | -1.234 | 1.600 |
| H16 | 0.241 | 3.319 | 0.053 |

Bonds of each atom but hydrogen, with their lengths:
C3: H1 1.090, S12 1.771, N14 1.259
O5: S12 1.435
C7: H4 1.087, H6 1.086, H8 1.085, S12 1.760
C11: H2 1.089, H9 1.091, N13 1.442, N14 1.468
S12: C3 1.771, O5 1.435, C7 1.760, O15 1.435
N13: H10 1.006, C11 1.442, H16 1.006
N14: C3 1.259, C11 1.468
O15: S12 1.435

Double bonds: C3=N14, O5=S12, S12=O15

C3=N14 E: S12 and C11 on opposite sides

SMILES: CS(=O)(=O)/C=N/CN

Atoms in the order of the SMILES: C7, S12, O15, O5, C3, N14, C11, N13

---

| atom | x (Å) | y (Å) | z (Å) |
| --- | --- | --- | --- |
| C1 | -1.180 | 2.589 | -1.426 |
| C2 | -0.278 | -1.204 | 1.724 |
| H3 | -2.338 | 1.371 | -2.742 |
| H4 | 3.505 | -0.851 | -0.421 |
| H5 | 0.222 | -2.905 | -0.074 |
| O6 | -0.032 | -2.090 | -0.519 |
| O7 | -2.500 | 3.744 | -2.920 |
| O8 | 1.713 | -0.943 | 0.501 |
| H9 | 2.217 | -1.566 | -1.419 |
| C10 | 0.304 | -1.017 | 0.324 |
| O11 | -0.582 | -3.190 | 3.362 |
| O12 | 1.398 | -3.103 | 2.180 |
| H13 | -1.436 | -2.780 | 3.493 |
| C14 | -1.139 | 0.203 | -1.374 |
| C15 | -0.265 | 2.664 | -0.385 |
| H16 | 1.908 | -2.511 | 1.611 |
| H17 | 2.267 | 0.192 | -1.153 |
| H18 | -1.468 | -0.751 | -1.754 |
| H19 | -1.366 | -1.165 | 1.634 |
| O20 | -1.274 | 4.888 | -1.550 |
| C21 | 2.460 | -0.782 | -0.704 |
| H22 | 0.058 | 3.628 | -0.025 |
| H23 | 0.932 | 1.513 | 0.964 |
| C24 | -0.222 | 0.248 | -0.330 |
| N25 | -1.691 | 3.836 | -2.010 |
| H26 | 0.012 | -0.344 | 2.334 |
| C27 | -1.627 | 1.381 | -1.931 |
| B28 | 0.195 | -2.539 | 2.454 |
| C29 | 0.209 | 1.482 | 0.160 |

Bonds of each atom but hydrogen, with their lengths:
C1: C15 1.388, N25 1.469, C27 1.384
C2: C10 1.528, H19 1.092, H26 1.094, B28 1.593
O6: H5 0.963, C10 1.405
O7: N25 1.221
O8: C10 1.422, C21 1.427
C10: C2 1.528, O6 1.405, O8 1.422, C24 1.518
O11: H13 0.956, B28 1.361
O12: H16 0.967, B28 1.357
C14: H18 1.078, C24 1.390, C27 1.391
C15: C1 1.388, H22 1.079, C29 1.385
O20: N25 1.222
C21: H4 1.085, O8 1.427, H9 1.089, H17 1.090
C24: C10 1.518, C14 1.390, C29 1.396
N25: C1 1.469, O7 1.221, O20 1.222
C27: C1 1.384, H3 1.079, C14 1.391
B28: C2 1.593, O11 1.361, O12 1.357
C29: C15 1.385, H23 1.082, C24 1.396

Double bond: O7=N25
Aromatic bonds: C1:C15, C1:C27, C14:C24, C14:C27, C15:C29, C24:C29

SMILES: CO[C@@](O)(CB(O)O)c1ccc([N+](=O)[O-])cc1

Atoms in the order of the SMILES: C21, O8, C10, O6, C2, B28, O12, O11, C24, C14, C27, C1, N25, O7, O20, C15, C29

---

| atom | x (Å) | y (Å) | z (Å) |
| --- | --- | --- | --- |
| H1 | 2.761 | 0.087 | -1.019 |
| C2 | -0.392 | -1.134 | -0.834 |
| H3 | -3.840 | 0.153 | 2.621 |
| O4 | 0.400 | 0.625 | -5.106 |
| H5 | 2.527 | -0.382 | 3.242 |
| H6 | -0.544 | 2.189 | 0.665 |
| C7 | -1.055 | 1.469 | 1.289 |
| C8 | -2.846 | 0.405 | 2.294 |
| N9 | -0.391 | 0.066 | -4.359 |
| H10 | -1.067 | -1.608 | -0.134 |
| H11 | 1.996 | 0.594 | -3.335 |
| H12 | 1.565 | 1.026 | 1.487 |
| C13 | 1.335 | -1.050 | 0.992 |
| H14 | 0.818 | -1.915 | 1.407 |
| H15 | 1.367 | 0.565 | 3.895 |
| C16 | -0.824 | -0.856 | -2.123 |
| C17 | 1.756 | -0.172 | -1.327 |
| C18 | 0.899 | -0.798 | -0.421 |
| N19 | 1.532 | -0.199 | 3.253 |
| C20 | 1.060 | 0.150 | 1.916 |
| H21 | -1.817 | -1.110 | -2.457 |
| C22 | 1.344 | 0.116 | -2.621 |
| O23 | -1.527 | -0.260 | -4.669 |
| C24 | 0.056 | -0.233 | -2.994 |
| H25 | 2.407 | -1.261 | 1.016 |
| S26 | -1.502 | -0.504 | 2.848 |
| H27 | -3.157 | 2.127 | 1.032 |
| C28 | -0.398 | 0.483 | 1.968 |
| C29 | -2.464 | 1.429 | 1.476 |

Bonds of each atom but hydrogen, with their lengths:
C2: H10 1.082, C16 1.388, C18 1.396
O4: N9 1.223
C7: H6 1.081, C28 1.366, C29 1.422
C8: H3 1.076, S26 1.715, C29 1.365
N9: O4 1.223, O23 1.222, C24 1.467
C13: H14 1.090, C18 1.500, C20 1.539, H25 1.093
C16: C2 1.388, H21 1.078, C24 1.386
C17: H1 1.083, C18 1.395, C22 1.388
C18: C2 1.396, C13 1.500, C17 1.395
N19: H5 1.012, H15 1.011, C20 1.460
C20: H12 1.098, C13 1.539, N19 1.460, C28 1.496
C22: H11 1.079, C17 1.388, C24 1.386
O23: N9 1.222
C24: N9 1.467, C16 1.386, C22 1.386
S26: C8 1.715, C28 1.723
C28: C7 1.366, C20 1.496, S26 1.723
C29: C7 1.422, C8 1.365, H27 1.079

Double bond: O4=N9
Aromatic bonds: C2:C16, C2:C18, C7:C28, C7:C29, C8:S26, C8:C29, C16:C24, C17:C18, C17:C22, C22:C24, S26:C28

C20 [C@@H]: H12, C13, C28 clockwise seen from N19

SMILES: N[C@@H](Cc1ccc([N+](=O)[O-])cc1)c1cccs1

Atoms in the order of the SMILES: N19, C20, C13, C18, C17, C22, C24, N9, O4, O23, C16, C2, C28, C7, C29, C8, S26

---

| atom | x (Å) | y (Å) | z (Å) |
| --- | --- | --- | --- |
| C1 | 3.210 | 2.539 | -2.435 |
| C2 | 0.565 | 1.615 | -0.051 |
| C3 | -3.019 | -2.324 | 0.840 |
| H4 | 3.255 | -0.331 | -0.974 |
| H5 | 0.208 | 2.181 | -0.903 |
| C6 | 2.728 | 1.317 | -2.219 |
| H7 | 3.662 | 3.111 | -1.634 |
| C8 | 0.867 | -0.875 | -0.273 |
| C9 | -0.477 | -1.335 | 0.099 |
| C10 | -1.647 | -0.651 | -0.244 |
| H11 | -0.282 | 0.851 | 1.842 |
| C12 | -2.895 | -1.134 | 0.119 |
| H13 | 1.877 | 2.081 | 1.677 |
| H14 | 2.272 | 0.770 | -3.037 |
| N15 | -4.278 | -2.836 | 1.160 |
| C16 | -0.253 | 1.718 | 1.200 |
| H17 | 0.271 | -3.107 | 1.048 |
| H18 | -1.171 | 2.284 | 1.159 |
| H19 | 1.023 | 3.538 | 0.988 |
| C20 | -1.859 | -3.029 | 1.164 |
| C21 | 1.048 | 2.463 | 1.100 |
| H22 | -4.284 | -3.446 | 1.960 |
| H23 | -1.581 | 0.264 | -0.813 |
| H24 | 1.577 | -1.674 | -0.472 |
| C25 | 2.736 | 0.625 | -0.886 |
| H26 | -1.935 | -3.966 | 1.703 |
| H27 | 3.284 | 1.244 | -0.171 |
| H28 | -5.001 | -2.139 | 1.229 |
| C29 | -0.616 | -2.542 | 0.791 |
| H30 | 3.169 | 2.998 | -3.414 |
| H31 | -3.787 | -0.591 | -0.169 |
| C32 | 1.331 | 0.382 | -0.383 |

Bonds of each atom but hydrogen, with their lengths:
C1: C6 1.331, H7 1.083, H30 1.082
C2: H5 1.083, C16 1.498, C21 1.509, C32 1.489
C3: C12 1.397, N15 1.396, C20 1.396
C6: C1 1.331, H14 1.085, C25 1.502
C8: C9 1.468, H24 1.087, C32 1.344
C9: C8 1.468, C10 1.398, C29 1.398
C10: C9 1.398, C12 1.387, H23 1.080
C12: C3 1.397, C10 1.387, H31 1.083
N15: C3 1.396, H22 1.006, H28 1.007
C16: C2 1.498, H11 1.079, H18 1.079, C21 1.503
C20: C3 1.396, H26 1.084, C29 1.386
C21: C2 1.509, H13 1.080, C16 1.503, H19 1.081
C25: H4 1.091, C6 1.502, H27 1.093, C32 1.512
C29: C9 1.398, H17 1.083, C20 1.386
C32: C2 1.489, C8 1.344, C25 1.512

Double bonds: C1=C6, C8=C32
Aromatic bonds: C3:C12, C3:C20, C9:C10, C9:C29, C10:C12, C20:C29

C32=C8 Z: C2 and C9 on the same side

SMILES: C=CC/C(=C/c1ccc(N)cc1)C1CC1

Atoms in the order of the SMILES: C1, C6, C25, C32, C8, C9, C10, C12, C3, N15, C20, C29, C2, C16, C21

---

| atom | x (Å) | y (Å) | z (Å) |
| --- | --- | --- | --- |
| C1 | -2.024 | 2.241 | 0.384 |
| H2 | 2.783 | -0.670 | 2.264 |
| H3 | 4.079 | 0.228 | 1.463 |
| H4 | 2.447 | 0.900 | 1.550 |
| C5 | -2.094 | -0.292 | -0.096 |
| C6 | -1.663 | -1.480 | -0.910 |
| H7 | -0.997 | -1.279 | -1.736 |
| H8 | -3.096 | -0.326 | 0.315 |
| H9 | 4.650 | -0.616 | -0.662 |
| C10 | 3.620 | -0.902 | -0.817 |
| C11 | 1.301 | -1.086 | -0.129 |
| H12 | 3.366 | -1.377 | -1.755 |
| C13 | -2.645 | 2.066 | -0.977 |
| H14 | 1.108 | -1.551 | -1.089 |
| C15 | -1.120 | -1.301 | 0.480 |
| C16 | -1.637 | 1.072 | -0.475 |
| H17 | -1.309 | 3.039 | 0.515 |
| H18 | -3.676 | 1.746 | -1.017 |
| H19 | 0.484 | -0.471 | 1.699 |
| H20 | -2.643 | 2.039 | 1.246 |
| C21 | 3.020 | -0.019 | 1.421 |
| H22 | -1.550 | -1.945 | 1.237 |
| H23 | -2.370 | -2.278 | -1.080 |
| H24 | -0.654 | 1.117 | -0.923 |
| C25 | 0.288 | -0.923 | 0.733 |
| C26 | 2.684 | -0.681 | 0.119 |
| H27 | -2.349 | 2.746 | -1.762 |

Bonds of each atom but hydrogen, with their lengths:
C1: C13 1.506, C16 1.501, H17 1.079, H20 1.080
C5: C6 1.503, H8 1.084, C15 1.516, C16 1.488
C6: C5 1.503, H7 1.080, C15 1.503, H23 1.080
C10: H9 1.080, H12 1.082, C26 1.342
C11: H14 1.084, C25 1.340, C26 1.462
C13: C1 1.506, C16 1.502, H18 1.080, H27 1.080
C15: C5 1.516, C6 1.503, H22 1.083, C25 1.480
C16: C1 1.501, C5 1.488, C13 1.502, H24 1.081
C21: H2 1.091, H3 1.088, H4 1.091, C26 1.499
C25: C11 1.340, C15 1.480, H19 1.084
C26: C10 1.342, C11 1.462, C21 1.499

Double bonds: C10=C26, C11=C25

C11=C25 E: C26 and C15 on opposite sides

SMILES: C=C(C)/C=C/[C@@H]1C[C@@H]1C1CC1

Atoms in the order of the SMILES: C10, C26, C21, C11, C25, C15, C6, C5, C16, C13, C1

---

| atom | x (Å) | y (Å) | z (Å) |
| --- | --- | --- | --- |
| C1 | 0.363 | -0.990 | -0.764 |
| O2 | -1.552 | -0.656 | 0.507 |
| H3 | -3.310 | -0.673 | -0.578 |
| H4 | -3.099 | 0.599 | 0.653 |
| C5 | 1.227 | 1.165 | -0.637 |
| C6 | 1.279 | -0.910 | 0.461 |
| O7 | 0.316 | 0.299 | -1.321 |
| H8 | 2.184 | 1.180 | -1.167 |
| O9 | -0.936 | -1.474 | -0.521 |
| H10 | 0.887 | -1.480 | 1.299 |
| C11 | 1.385 | 0.584 | 0.760 |
| H12 | 2.344 | 0.853 | 1.194 |
| C13 | -2.611 | 0.037 | -0.141 |
| O14 | 0.397 | 1.043 | 1.656 |
| H15 | 0.800 | 2.164 | -0.621 |
| H16 | 2.259 | -1.306 | 0.196 |
| H17 | 0.706 | -1.715 | -1.506 |
| H18 | -2.219 | 0.706 | -0.903 |
| H19 | -0.416 | 0.574 | 1.432 |

Bonds of each atom but hydrogen, with their lengths:
C1: C6 1.532, O7 1.405, O9 1.407, H17 1.093
O2: O9 1.451, C13 1.422
C5: O7 1.431, H8 1.094, C11 1.521, H15 1.087
C6: C1 1.532, H10 1.087, C11 1.527, H16 1.090
O7: C1 1.405, C5 1.431
O9: C1 1.407, O2 1.451
C11: C5 1.521, C6 1.527, H12 1.086, O14 1.411
C13: O2 1.422, H3 1.088, H4 1.088, H18 1.087
O14: C11 1.411, H19 0.965

C11 [C@H]: H12, O14, C5 anticlockwise seen from C6

SMILES: COO[C@@H]1C[C@H](O)CO1

Atoms in the order of the SMILES: C13, O2, O9, C1, C6, C11, O14, C5, O7

---

| atom | x (Å) | y (Å) | z (Å) |
| --- | --- | --- | --- |
| C1 | 0.046 | 1.891 | -0.363 |
| H2 | -0.665 | -2.586 | -0.931 |
| O3 | 0.281 | 1.489 | -1.477 |
| H4 | -1.568 | 1.485 | 0.968 |
| C5 | -0.791 | -0.372 | 0.208 |
| O6 | -1.906 | -0.840 | 0.042 |
| O7 | 1.709 | -0.870 | 0.252 |
| H8 | 0.297 | 2.924 | -0.072 |
| H9 | 0.038 | 1.061 | 1.583 |
| O10 | 0.277 | -2.460 | -0.771 |
| C11 | -0.606 | 1.044 | 0.700 |
| H12 | 2.407 | -1.479 | -0.002 |
| B13 | 0.482 | -1.286 | -0.138 |

Bonds of each atom but hydrogen, with their lengths:
C1: O3 1.207, H8 1.102, C11 1.507
O3: C1 1.207
C5: O6 1.221, C11 1.510, B13 1.605
O6: C5 1.221
O7: H12 0.961, B13 1.353
O10: H2 0.964, B13 1.349
C11: C1 1.507, H4 1.092, C5 1.510, H9 1.093
B13: C5 1.605, O7 1.353, O10 1.349

Double bonds: C1=O3, C5=O6

SMILES: O=CCC(=O)B(O)O

Atoms in the order of the SMILES: O3, C1, C11, C5, O6, B13, O10, O7